Distorted molecules, calculated positions (Å) and forces (eV/Å, ±0.009). Atoms in the order of the SMILES, hydrogens last

**CS/C=C/C=C/C=C\S**

Energy above the relaxed shape: 1.230 eV

atom  x (Å)   y (Å)   z (Å)   Fx (eV/Å)  Fy (eV/Å)  Fz (eV/Å)
C1    -2.615  1.636   -3.603  1.331      1.562      -0.931
S2    -0.783  1.297   -3.230  -1.911     0.694      -2.003
C3    -0.994  0.785   -1.652  0.179      -1.502     2.897
C4    0.097   0.391   -0.918  -1.593     -0.774     1.868
C5    -0.087  -0.174  0.508   5.731      1.074      -3.675
C6    1.031   -0.552  1.218   -0.433     0.010      -0.623
C7    0.966   -1.029  2.578   -4.849     1.193      -2.975
C8    1.911   -1.500  3.280   2.673      -1.834     5.094
S9    3.566   -1.496  2.817   1.016      0.069      -0.717
H10   -2.922  2.410   -2.828  0.139      -0.934     -1.321
H11   -2.593  2.042   -4.693  -0.290     -0.465     2.093
H12   -3.238  0.744   -3.572  0.291      -0.019     0.153
H13   -2.039  0.650   -1.216  1.493      0.348      -0.697
H14   1.097   0.439   -1.338  -0.081     0.039      0.102
H15   -1.054  -0.182  0.763   -3.314     -0.229     1.759
H16   2.041   -0.598  0.758   -0.897     0.466      -0.052
H17   -0.080  -1.090  2.893   0.457      0.021      0.560
H18   1.754   -1.839  4.360   0.009      0.391      -1.776
H19   4.060   -1.956  3.955   0.050      -0.114     0.246

**OC(O)/C=C/OC(F)(F)F**

Energy above the relaxed shape: 3.739 eV

atom  x (Å)   y (Å)   z (Å)   Fx (eV/Å)  Fy (eV/Å)  Fz (eV/Å)
O1    1.460   -1.570  -2.017  -2.887     3.031      -2.510
C2    0.643   -1.550  -0.814  10.779     -2.727     2.107
O3    -0.556  -1.927  -0.918  -4.526     7.668      4.039
C4    1.032   -0.347  -0.051  -9.066     1.342      1.332
C5    -0.091  0.396   0.462   4.417      -6.399     -3.699
O6    0.138   1.533   0.941   0.028      5.882      3.202
C7    -0.998  2.224   1.439   0.321      -6.758     -4.874
F8    -1.759  2.484   0.417   -2.028     -0.486     -1.996
F9    -1.604  1.491   2.290   -1.670     -1.956     1.715
F10   -0.720  3.258   1.905   3.692      8.790      4.649
H11   1.025   -0.790  -2.619  1.701      -2.604     1.857
H12   1.371   -2.476  -0.270  -1.945     1.892      -0.905
H13   -0.626  -2.648  -1.347  -0.676     -7.935     -4.612
H14   1.891   0.161   0.041   3.439      0.777      -0.247
H15   -1.056  0.012   0.419   -1.578     -0.519     -0.059